# Conformers, calculated (gas phase, atoms numbered as in the SMILES, hydrogens last, machine-learned potential, ±0.1 kcal/mol)

## C#CCNC(=O)NCSC

conformer  shape                                                                                      energy above the lowest (kcal/mol)
1          C2-C3-N4-C5 86°; C3-N4-C5-O6 16°; N4-C5-N7-C8 -167°; C5-N7-C8-S9 97°; N7-C8-S9-C10 -66°    0.00
2          C2-C3-N4-C5 -178°; C3-N4-C5-O6 -11°; N4-C5-N7-C8 168°; C5-N7-C8-S9 -97°; N7-C8-S9-C10 66°  0.05
3          C2-C3-N4-C5 77°; C3-N4-C5-O6 160°; N4-C5-N7-C8 -170°; C5-N7-C8-S9 99°; N7-C8-S9-C10 -64°   0.70
4          C2-C3-N4-C5 -173°; C3-N4-C5-O6 8°; N4-C5-N7-C8 -20°; C5-N7-C8-S9 80°; N7-C8-S9-C10 58°     0.81
5          C2-C3-N4-C5 67°; C3-N4-C5-O6 180°; N4-C5-N7-C8 -172°; C5-N7-C8-S9 99°; N7-C8-S9-C10 -63°   0.85

## CSCc1cccc(CC#N)c1

conformer  shape                                                 energy above the lowest (kcal/mol)
1          C1-S2-C3-C4 62°; S2-C3-C4-C5 72°; C7-C8-C9-C10 -167°  0.00
2          C1-S2-C3-C4 62°; S2-C3-C4-C5 74°; C7-C8-C9-C10 -148°  0.03
3          C1-S2-C3-C4 60°; S2-C3-C4-C5 -113°; C7-C8-C9-C10 11°  0.12
4          C1-S2-C3-C4 -60°; S2-C3-C4-C5 -66°; C7-C8-C9-C10 -9°  0.31
5          C1-S2-C3-C4 -62°; S2-C3-C4-C5 110°; C7-C8-C9-C10 88°  0.68

## CC(=O)[C@@H](C)CCO

conformer  shape                                                                                                   energy above the lowest (kcal/mol)
1          C1-C2-C4-C5 95°; C2-C4-C6-C7 73°; C4-C6-C7-O8 -51°; C6-C7-O8-H20 -54°                                   0.00
2          C1-C2-C4-C5 151°; C2-C4-C6-C7 -66°; C4-C6-C7-O8 71°; C6-C7-O8-H20 -76°; hydrogen bond O8-H···O3 2.13 Å  1.28
3          C1-C2-C4-C5 56°; C2-C4-C6-C7 62°; C4-C6-C7-O8 -96°; C6-C7-O8-H20 48°; hydrogen bond O8-H···O3 1.90 Å    1.48
4          C1-C2-C4-C5 151°; C2-C4-C6-C7 173°; C4-C6-C7-O8 -59°; C6-C7-O8-H20 179°                                 2.00
5          C1-C2-C4-C5 87°; C2-C4-C6-C7 179°; C4-C6-C7-O8 -57°; C6-C7-O8-H20 -178°                                 2.06

## C=C/C=C(/C(=O)Oc1ccccc1)C(F)(F)F

conformer  shape                                                                                         energy above the lowest (kcal/mol)
1          C1-C2-C3-C4 -180°; C3-C4-C5-O6 -4°; C4-C5-O7-C8 180°; C5-O7-C8-C9 61°; C3-C4-C14-F15 -118°    0.00
2          C1-C2-C3-C4 -179°; C3-C4-C5-O6 4°; C4-C5-O7-C8 -178°; C5-O7-C8-C9 130°; C3-C4-C14-F15 118°    0.03
3          C1-C2-C3-C4 -179°; C3-C4-C5-O6 176°; C4-C5-O7-C8 177°; C5-O7-C8-C9 122°; C3-C4-C14-F15 124°   0.68
4          C1-C2-C3-C4 -180°; C3-C4-C5-O6 -172°; C4-C5-O7-C8 -177°; C5-O7-C8-C9 72°; C3-C4-C14-F15 115°  0.70

## C=C/C=C(\C(=O)Oc1ccccc1)C(F)(F)F

conformer  shape                                                                                        energy above the lowest (kcal/mol)
1          C1-C2-C3-C4 179°; C3-C4-C5-O6 9°; C4-C5-O7-C8 -179°; C5-O7-C8-C9 -64°; C3-C4-C14-F15 115°    0.00
2          C1-C2-C3-C4 -179°; C3-C4-C5-O6 -13°; C4-C5-O7-C8 178°; C5-O7-C8-C9 -58°; C3-C4-C14-F15 8°    0.02
3          C1-C2-C3-C4 -179°; C3-C4-C5-O6 167°; C4-C5-O7-C8 178°; C5-O7-C8-C9 -58°; C3-C4-C14-F15 127°  1.39
4          C1-C2-C3-C4 -179°; C3-C4-C5-O6 165°; C4-C5-O7-C8 179°; C5-O7-C8-C9 -97°; C3-C4-C14-F15 126°  1.46
5          C1-C2-C3-C4 -41°; C3-C4-C5-O6 120°; C4-C5-O7-C8 178°; C5-O7-C8-C9 74°; C3-C4-C14-F15 135°    5.35

## CO/C(CSC)=N/CC(F)F

conformer  shape                                                                                        energy above the lowest (kcal/mol)
1          C1-O2-C3-C4 179°; O2-C3-C4-S5 -103°; C3-C4-S5-C6 60°; C3-N7-C8-C9 104°; N7-C8-C9-F10 -69°    0.00
2          C1-O2-C3-C4 179°; O2-C3-C4-S5 -102°; C3-C4-S5-C6 60°; C3-N7-C8-C9 -169°; N7-C8-C9-F10 -173°  0.59
3          C1-O2-C3-C4 -178°; O2-C3-C4-S5 105°; C3-C4-S5-C6 -62°; C3-N7-C8-C9 113°; N7-C8-C9-F10 -179°  0.98
4          C1-O2-C3-C4 178°; O2-C3-C4-S5 -99°; C3-C4-S5-C6 -180°; C3-N7-C8-C9 105°; N7-C8-C9-F10 -70°   1.09
5          C1-O2-C3-C4 180°; O2-C3-C4-S5 103°; C3-C4-S5-C6 -59°; C3-N7-C8-C9 -98°; N7-C8-C9-F10 61°     1.49